## Enthalpies of isomers of C7H12FNO, calculated (isolated molecules, 298.15 K, machine-learned potential, ±0.8 kJ/mol)

isomer: ΔH relative to the lowest isomer listed (kJ/mol)
C=C[C@H](CF)O/C=C/CN: 0.0
C=C[C@H](CF)O/C=C\CN: 2.4